# Calculated proton affinities (isolated molecules, 298.15 K, machine-learned potential, ±2 kJ/mol)

## CSCC(O)CC(F)(F)F

| ion formed | atom | proton affinity (kJ/mol) |
| --- | --- | --- |
| C[SH+]CC(O)CC(F)(F)F | S | 833.4 |
| CSCC([OH2+])CC(F)(F)F | O | 808.2 |

## CSCC(O)CC(N)=O

| ion formed | atom | proton affinity (kJ/mol) |
| --- | --- | --- |
| CSCC(O)CC(N)=[OH+] | O | 915.6 |
| C[SH+]CC(O)CC(N)=O | S | 871.7 |

## CSCC(O)CC1CC1

| ion formed | atom | proton affinity (kJ/mol) |
| --- | --- | --- |
| C[SH+]CC(O)CC1CC1 | S | 870.1 |
| CSCC([OH2+])CC1CC1 | O | 846.7 |